One bond to hydrogen stretched or pressed, calculated positions (Å) and forces (eV/Å, ±0.009). Atoms in the order of the SMILES, hydrogens last

molecule,bond,relaxed length (Å),length (Å),"force on H, away from its neighbour (eV/Å)",energy above the relaxed shape (eV)
CP(C)c1cccc(/C=C/C#N)c1,C9–H23,1.084,1.192,-2.760,0.166
C#CC/C=C/C=N\O,C1–H9,1.061,1.380,-5.510,1.169

# CP(C)c1cccc(/C=C/C#N)c1

25
positions, forces
C -1.418 2.876 1.128 -0.022 -0.002 -0.004
P -1.598 1.733 -0.300 -0.015 -0.010 0.002
C -0.995 2.844 -1.635 0.011 -0.003 0.001
C -0.120 0.673 -0.057 0.008 0.016 0.001
C 1.175 1.181 0.108 0.020 -0.008 -0.003
C 2.252 0.325 0.284 0.015 -0.003 0.013
C 2.050 -1.052 0.303 0.018 0.009 -0.006
C 0.770 -1.585 0.144 0.116 -0.068 0.026
C 0.611 -3.038 0.173 2.152 -1.321 0.263
C -0.548 -3.709 0.076 0.083 -0.106 0.016
C -0.581 -5.135 0.117 -0.010 0.072 -0.008
N -0.623 -6.292 0.147 -0.002 -0.054 0.005
C -0.305 -0.705 -0.037 -0.027 -0.005 -0.010
H -1.614 2.335 2.053 0.009 0.000 0.002
H -2.161 3.668 1.036 -0.003 -0.003 -0.003
H -0.428 3.328 1.181 0.017 0.008 0.004
H -0.873 2.273 -2.554 -0.004 0.007 0.004
H -1.746 3.615 -1.810 0.002 -0.005 -0.001
H -0.049 3.326 -1.387 -0.004 -0.001 -0.003
H 1.346 2.249 0.096 -0.006 0.015 -0.001
H 3.249 0.724 0.409 -0.018 -0.004 -0.002
H 2.890 -1.721 0.443 -0.023 0.009 -0.006
H 1.615 -3.669 0.298 -2.331 1.450 -0.287
H -1.501 -3.211 -0.035 0.018 0.015 0.001
H -1.308 -1.089 -0.169 -0.005 -0.004 -0.001

# C#CC/C=C/C=N\O

15
positions, forces
C 0.372 -0.816 2.872 -3.037 -0.305 4.704
C 1.030 -0.753 1.865 0.043 0.003 -0.052
C 1.821 -0.672 0.641 0.029 0.015 -0.026
C 1.066 -0.165 -0.555 0.015 0.003 0.013
C -0.219 0.202 -0.563 -0.026 -0.002 -0.006
C -0.851 0.678 -1.782 0.013 -0.004 0.030
N -2.066 1.058 -1.928 -0.006 0.005 -0.020
O -2.780 0.967 -0.726 0.003 -0.003 0.012
H -0.375 -0.891 4.030 2.977 0.301 -4.627
H 2.685 -0.026 0.816 -0.011 -0.009 -0.005
H 2.229 -1.659 0.411 0.002 -0.006 0.001
H 1.644 -0.104 -1.471 0.004 -0.001 -0.015
H -0.814 0.150 0.337 0.001 -0.002 0.005
H -0.266 0.735 -2.692 0.002 0.000 -0.009
H -3.649 1.276 -0.986 -0.010 0.004 -0.006